## Reaction enthalpies from bond strengths, computed (gas phase, 298.15 K, bond dissociation enthalpies in kJ/mol, ±2 kJ/mol)

CC(C)(C)c1cccc(C(=O)CCO)c1 + F (hydrogen fluoride) -> CC(C)(C)c1cccc(F)c1 + O=CCCO; broken C-C in CC(C)(C)c1cccc(C(=O)CCO)c1 416.4, F-H in F (hydrogen fluoride) 570.3; formed C-F in CC(C)(C)c1cccc(F)c1 529.7, C-H in O=CCCO 376.6; ΔH 986.7 - 906.3 = 80.4 kJ/mol

CC(C)(C)c1cccc(C(=O)CF)c1 + S (hydrogen sulfide) -> FCS + CC(C)(C)c1cccc(C=O)c1; broken C-C in CC(C)(C)c1cccc(C(=O)CF)c1 341.5, S-H in S (hydrogen sulfide) 380.5; formed C-S in FCS 317.3, C-H in CC(C)(C)c1cccc(C=O)c1 380.8; ΔH 722.0 - 698.1 = 23.9 kJ/mol

CC(C)(C)c1cccc(C(=O)CO)c1 + [H][H] (hydrogen) -> CC(C)C (isobutane) + O=C(CO)c1ccccc1; broken C-C in CC(C)(C)c1cccc(C(=O)CO)c1 414.6, H-H in [H][H] (hydrogen) 435.4; formed C-H in CC(C)C (isobutane) 404.9, C-H in O=C(CO)c1ccccc1 472.6; ΔH 850.0 - 877.5 = -27.5 kJ/mol

CC(C)CC(=O)c1cccc(Br)c1 + O (water) -> CC(O)CC(=O)c1cccc(Br)c1 + C (methane); broken C-C in CC(C)CC(=O)c1cccc(Br)c1 369.8, O-H in O (water) 496.4; formed C-O in CC(O)CC(=O)c1cccc(Br)c1 408.8, C-H in C (methane) 438.0; ΔH 866.2 - 846.8 = 19.4 kJ/mol